**Bond dissociation enthalpies, computed (gas phase, 298.15 K, from a machine-learned potential, ±0.6 kcal/mol)**

**C=C(c1ccc(C)cc1)C1CC1**

| bond | radicals formed | bond dissociation enthalpy (kcal/mol) |
| --- | --- | --- |
| C-H | [CH2]c1ccc(C(=C)C2CC2)cc1 + hydrogen atom, [H] | 88.5 |
| C-H | C=C([C]1CC1)c1ccc(C)cc1 + hydrogen atom, [H] | 95.8 |
| C-C | C=[C]c1ccc(C)cc1 + [CH]1CC1 | 102.5 |
| C-C | C=C(c1cc[c]cc1)C1CC1 + methyl radical, [CH3] | 103.4 |
| C-H | C=C(c1ccc(C)cc1)C1[CH]C1 + hydrogen atom, [H] | 108.4 |
| C-H | C=C(c1[c]cc(C)cc1)C1CC1 + hydrogen atom, [H] | 111.8 |
| C-H | [CH]=C(c1ccc(C)cc1)C1CC1 + hydrogen atom, [H] | 112.0 |
| C-H | C=C(c1c[c]c(C)cc1)C1CC1 + hydrogen atom, [H] | 112.2 |
| C-C | C=[C]C1CC1 + Cc1cc[c]cc1 | 112.4 |

**O=C(O)C(NCc1ccccc1)OC(F)(F)F**

| bond | radicals formed | bond dissociation enthalpy (kcal/mol) |
| --- | --- | --- |
| C-N | [NH]C(OC(F)(F)F)C(=O)O + benzyl radical, [CH2]c1ccccc1 | 77.0 |
| C-O | O=C(O)[CH]NCc1ccccc1 + [O]C(F)(F)F | 79.4 |
| C-N | O=C(O)[CH]OC(F)(F)F + [NH]Cc1ccccc1 | 82.1 |
| C-H | O=C(O)C(N[CH]c1ccccc1)OC(F)(F)F + hydrogen atom, [H] | 85.6 |
| C-H | O=C(O)[C](NCc1ccccc1)OC(F)(F)F + hydrogen atom, [H] | 85.8 |
| C-C | O=[C]O + FC(F)(F)O[CH]NCc1ccccc1 | 86.0 |
| C-C | [CH2]NC(OC(F)(F)F)C(=O)O + phenyl radical, [c]1ccccc1 | 97.3 |
| N-H | O=C(O)C([N]Cc1ccccc1)OC(F)(F)F + hydrogen atom, [H] | 101.4 |
| C-O | [O]C(NCc1ccccc1)C(=O)O + F[C](F)F | 103.0 |
| C-O | O=[C]C(NCc1ccccc1)OC(F)(F)F + hydroxyl radical, [OH] | 109.4 |
| O-H | [O]C(=O)C(NCc1ccccc1)OC(F)(F)F + hydrogen atom, [H] | 110.8 |
| C-H | O=C(O)C(NCc1c[c]ccc1)OC(F)(F)F + hydrogen atom, [H] | 112.8 |
| C-H | O=C(O)C(NCc1cc[c]cc1)OC(F)(F)F + hydrogen atom, [H] | 113.0 |
| C-H | O=C(O)C(NCc1[c]cccc1)OC(F)(F)F + hydrogen atom, [H] | 113.1 |
| C-F | O=C(O)C(NCc1ccccc1)O[C](F)F + fluorine atom, [F] | 127.6 |

**CC(=O)CCc1cccc(S(C)(=O)=O)c1**

| bond | radicals formed | bond dissociation enthalpy (kcal/mol) |
| --- | --- | --- |
| C-S | CC(=O)CCc1cccc([S](=O)=O)c1 + methyl radical, [CH3] | 71.7 |
| C-C | [CH2]C(C)=O + [CH2]c1cccc(S(C)(=O)=O)c1 | 73.5 |
| C-S | CC(=O)CCc1c[c]ccc1 + C[S](=O)=O | 83.8 |
| C-C | acetyl radical, C[C]=O + [CH2]Cc1cccc(S(C)(=O)=O)c1 | 85.1 |
| C-C | methyl radical, [CH3] + CS(=O)(=O)c1cccc(CC[C]=O)c1 | 85.5 |
| C-H | CC(=O)C[CH]c1cccc(S(C)(=O)=O)c1 + hydrogen atom, [H] | 88.9 |
| C-H | CC(=O)[CH]Cc1cccc(S(C)(=O)=O)c1 + hydrogen atom, [H] | 92.5 |
| C-H | [CH2]C(=O)CCc1cccc(S(C)(=O)=O)c1 + hydrogen atom, [H] | 96.5 |
| C-H | [CH2]S(=O)(=O)c1cccc(CCC(C)=O)c1 + hydrogen atom, [H] | 104.3 |
| C-C | [CH2]CC(C)=O + CS(=O)(=O)c1c[c]ccc1 | 104.6 |
| C-H | CC(=O)CCc1c[c]cc(S(C)(=O)=O)c1 + hydrogen atom, [H] | 113.0 |
| C-H | CC(=O)CCc1[c]ccc(S(C)(=O)=O)c1 + hydrogen atom, [H] | 113.7 |
| C-H | CC(=O)CCc1[c]c(S(C)(=O)=O)ccc1 + hydrogen atom, [H] | 113.9 |
| C-H | CC(=O)CCc1cc[c]c(S(C)(=O)=O)c1 + hydrogen atom, [H] | 114.6 |